# Computed heats of reaction (gas phase, 298.15 K, from a machine-learned potential, ±3 kJ/mol)

reaction: ΔH (kJ/mol)
CC(=O)c1cnc(C(C)(C)C)nc1 + C (methane) → CC=O (acetaldehyde) + Cc1cnc(C(C)(C)C)nc1: 37
CC(=O)c1cnc(C(C)(C)C)nc1 + CO (methanol) → COC(C)(O)c1cnc(C(C)(C)C)nc1: -33
COC(=O)c1cncc(Br)c1 + O (water) → CO (methanol) + O=C(O)c1cncc(Br)c1: 22
COC(=O)c1cncc(Br)c1 + ClCl (chlorine) → COC(=O)c1cncc(Br)c1Cl + Cl (hydrogen chloride): -94
NC(=O)C(N)C(=O)NCS + ClCl (chlorine) → NC(=O)C(N)C(=O)NC(S)Cl + Cl (hydrogen chloride): -108
NC(=O)C(N)C(=O)NCS + O (water) → NC(=O)C(N)C(=O)O + NCS: 33